**Fish of single atoms of O and Si, Si7O8, calculated**

Start (Å):
Si 4.71 0.04 -0.08
Si 3.29 0.82 0.07
Si 1.74 1.49 -0.01
O 0.23 2.21 0.03
O -0.96 1.51 -0.05
Si -2.28 0.34 0.06
Si -3.55 -0.83 0.02
O -4.82 -1.74 -0.03
Si -4.70 0.04 0.02
Si -4.69 1.64 -0.06
O -3.49 0.80 -0.03
O -0.97 -1.50 0.02
O 0.18 -2.25 -0.04
O 1.68 -1.56 0.03
O 3.26 -0.74 -0.08

Relaxed: Si7O6 and O2 (oxygen)
Energy released: 6389 kJ/mol, ±2%

Relaxed positions (Å):
Si (3.78, 1.86, -1.03); Si (3.01, 1.13, 1.86); Si (1.45, 0.58, 0.10); O (2.22, 1.30, -1.17); O (-0.16, 0.97, -0.13); Si (-1.69, 0.67, -0.27); Si (-3.80, -1.47, -0.28); O (-3.72, -2.98, -0.22); Si (-5.69, -0.15, -0.35); Si (-4.46, 1.70, -0.46); O (-2.68, 1.85, -0.41); O (-2.18, -0.80, -0.26); O (-0.34, -3.48, 0.56); O (-0.10, -2.55, 1.29); O (4.00, 1.64, 0.62)

Heated to 2200 K, 1.5 ps at each temperature: Si6O5, SiO (silicon monoxide) and O2

**House of single atoms of O, O16**

Start (Å):
O (-2.73, 0.12, 0.01); O (-1.48, 0.02, -0.02); O (-0.11, -0.03, 0.03); O (1.03, -0.09, 0.07); O (2.31, -0.07, -0.01); O (2.69, 0.96, 0.03); O (2.65, 2.13, -0.01); O (2.65, 3.43, 0.01); O (1.84, 4.30, 0.02); O (0.97, 5.14, 0.15); O (-0.00, 6.05, 0.05); O (-0.72, 5.39, 0.07); O (-1.58, 4.58, -0.03); O (-2.52, 3.75, 0.06); O (-2.72, 2.50, -0.09); O (-2.59, 1.07, -0.15)

Relaxed: 4 O3 and 2 O2
Energy released: 6186 kJ/mol, ±2%

Relaxed positions (Å):
O -4.18 -1.01 -0.03
O -2.96 -1.37 -0.01
O 0.10 -1.39 0.12
O 1.30 -1.43 0.18
O 4.49 -1.31 -0.08
O 4.91 -0.18 0.01
O 4.41 2.86 -0.07
O 4.41 4.13 -0.04
O 3.27 4.70 -0.07
O 1.17 6.81 0.23
O 0.15 7.56 0.12
O -0.99 7.00 0.18
O -3.24 5.03 -0.05
O -4.35 4.43 0.11
O -4.38 3.18 -0.16
O -4.42 0.22 -0.26

Heated to 2200 K, 1.5 ps at each temperature: 3 O3, 3 O2 and O

**Ladder of single atoms of H, Na and O, Na5H5O6**

Start (Å):
O (-0.05, -0.06, 0.00); Na (-0.02, 2.76, 0.07); O (0.08, 4.17, -0.01); H (-0.14, 5.68, -0.05); Na (-0.08, 7.07, 0.13); O (0.10, 8.32, 0.00); H (2.95, 0.02, 0.01); Na (3.03, 1.35, -0.04); O (2.96, 2.78, -0.05); H (2.97, 4.16, 0.01); Na (2.94, 5.59, -0.09); O (2.86, 7.08, 0.02); H (2.97, 8.42, -0.04); Na (1.59, 1.50, 0.00); O (1.47, 4.48, 0.04); H (1.51, 7.18, 0.03)

Relaxed: Na5H5O6
Energy released: 4463 kJ/mol, ±2%

Relaxed positions (Å):
O (0.44, 2.13, -0.08); Na (-1.29, 3.44, 0.12); O (-0.82, 5.60, -0.37); H (0.06, 5.66, -0.85); Na (-0.17, 7.36, 0.92); O (1.66, 8.13, -0.19); H (4.25, 0.56, -0.72); Na (5.09, 2.19, 0.13); O (3.39, 2.95, 1.23); H (3.47, 3.17, 2.16); Na (1.71, 4.14, 0.32); O (1.62, 5.86, -1.16); H (1.93, 5.82, -2.06); Na (2.40, 1.11, 0.24); O (-0.34, 5.21, 1.02); H (1.75, 7.16, -0.67)

Heated to 2200 K, 1.5 ps at each temperature: Na5H3O5 and H2O (water)

**Pair of linked rings of single atoms of H, Na and O, Na8H8O8**

Start (Å):
H 3.22 -0.01 -0.07
H 2.54 1.58 -0.02
Na 1.60 2.58 0.03
O -0.03 2.99 0.05
O -1.68 2.70 -0.01
H -2.59 1.46 0.05
Na -2.97 0.00 0.02
Na -2.60 -1.41 0.01
H -1.48 -2.84 -0.02
H -0.04 -3.14 0.00
O 1.49 -2.53 -0.01
H 2.66 -1.55 -0.11
O 6.45 0.02 0.10
Na 5.90 0.01 1.53
O 4.64 0.02 2.57
H 3.26 -0.01 3.00
Na 1.50 -0.00 2.69
O 0.53 0.02 1.42
O 0.19 -0.03 0.04
O 0.54 -0.02 -1.50
Na 1.52 0.03 -2.82
Na 3.20 -0.05 -3.00
H 4.68 -0.10 -2.62
Na 5.89 0.05 -1.53

Relaxed: Na8H4O8 and 2 H2 (hydrogen)
Energy released: 1042 kcal/mol, ±2%

**Stick-man of single atoms of S and Zn, Zn10S9**

Start (Å):
Zn (2.13, 0.06, -0.11); Zn (1.15, 1.85, 0.05); Zn (-1.08, 1.93, -0.09); Zn (-2.20, 0.02, -0.15); Zn (-1.06, -1.87, 0.04); Zn (1.00, -1.89, -0.06); S (0.00, -4.34, 0.00); S (-0.00, -6.44, -0.01); S (0.14, -8.54, -0.04); Zn (-4.98, -3.61, -0.02); Zn (-2.92, -3.90, -0.04); Zn (3.12, -2.95, 0.03); Zn (5.04, -1.87, -0.09); S (-3.68, -14.30, 0.05); S (-2.64, -12.69, 0.05); S (-1.53, -11.08, -0.03); S (1.54, -11.00, 0.00); S (2.56, -12.66, 0.03); S (3.55, -14.37, 0.06)

Relaxed: Zn10S7 and S2
Energy released: 409 kcal/mol, ±2%

Relaxed positions (Å):
Zn (3.87, -1.98, -2.48); Zn (1.81, -1.20, -0.96); Zn (-0.53, -2.24, -1.48); Zn (-0.12, -4.83, -1.72); Zn (1.75, -6.49, -0.31); Zn (2.25, -4.07, -1.88); S (3.78, -5.69, -0.80); S (-1.94, -6.22, -1.84); S (-2.98, -5.26, -0.31); Zn (0.77, -3.53, 0.45); Zn (-0.44, -7.44, -0.17); Zn (3.96, -3.58, 0.07); Zn (4.14, -1.11, -0.12); S (-2.42, -11.47, 3.08); S (-3.77, -10.50, 4.00); S (-3.33, -7.61, 2.02); S (-2.12, -6.05, 1.38); S (-1.28, -9.46, 0.32); S (-3.25, -8.90, 0.44)

Heated to 2200 K, 1.5 ps at each temperature: Zn4S4, S5, Zn2 and 4 Zn

**Tree of single atoms of C, H and S, C6H2S3**

Start (Å):
S (-0.05, 0.01, -0.04); S (0.03, 1.35, -0.06); C (-0.03, 4.22, -0.03); C (0.08, 5.61, 0.01); C (0.02, 6.97, -0.09); H (-3.02, 2.98, -0.07); H (-1.49, 2.66, -0.04); C (1.55, 2.63, -0.11); S (3.10, 2.90, 0.02); C (-1.97, 5.71, -0.00); C (2.02, 5.44, -0.08)

Relaxed: C6S3 and H2
Energy released: 2852 kJ/mol, ±2%

Relaxed positions (Å):
S (0.87, -0.38, 0.70); S (-0.32, 0.98, 0.03); C (0.29, 3.65, -0.78); C (0.51, 5.00, -0.45); C (0.04, 6.21, -0.15); H (-2.44, 4.63, 0.53); H (-2.77, 3.97, 0.60); C (0.58, 2.31, -0.30); S (2.32, 2.61, -0.11); C (-0.43, 7.35, 0.15); C (1.61, 4.13, -0.72)